**Vibrations of c1nc(OC[C@H]2CC[C@H]3CCCCCC[C@]34CCCC[C@H]24)no1, C19H30N2O2, computed (isolated molecules, harmonic)**

Vibrational wavenumbers, cm⁻¹: 23, 39, 49, 81, 94, 121, 127, 162, 165, 185, 197, 207, 221, 267, 280, 286, 300, 316, 342, 353, 363, 387, 399, 413, 438, 476, 488, 510, 525, 546, 557, 597, 610, 661, 705, 742, 753, 768, 777, 794, 813, 838, 849, 857, 885, 898, 909, 917, 928, 932, 941, 957, 968, 979, 986, 1001, 1012, 1013, 1023, 1040, 1048, 1054, 1066, 1070, 1087, 1106, 1109, 1116, 1133, 1146, 1153, 1160, 1165, 1175, 1194, 1210, 1216, 1223, 1234, 1248, 1268, 1280, 1289, 1301, 1310, 1313, 1316, 1322, 1323, 1337, 1344, 1356, 1362, 1369, 1373, 1378, 1382, 1385, 1389, 1394, 1396, 1399, 1400, 1405, 1407, 1411, 1428, 1444, 1481, 1486, 1489, 1493, 1494, 1496, 1499, 1503, 1504, 1510, 1512, 1520, 1525, 1568, 1623, 2986, 2999, 3002, 3014, 3015, 3017, 3022, 3025, 3027, 3029, 3037, 3040, 3042, 3046, 3050, 3055, 3056, 3057, 3068, 3071, 3075, 3079, 3080, 3087, 3090, 3098, 3108, 3115, 3126, 3274
Zero-point energy: 1253.4 kJ/mol
Entropy at 298.15 K (vibrations below 60 cm^-1 counted as 60): 601.8 J/(mol K)
Rotational constants (GHz): 0.405, 0.155, 0.132